**Calculated reaction enthalpies from bond strengths (gas phase, 298.15 K, bond dissociation enthalpies in kcal/mol, ±0.5 kcal/mol)**

O=C1C=CC=CC1 + BrBr (bromine) -> Br (hydrogen bromide) + O=C1C=CC=C(Br)C1
Broken: H-C in O=C1C=CC=CC1 110.1, Br-Br in BrBr (bromine) 46.0
Formed: H-Br in Br (hydrogen bromide) 87.2, C-Br in O=C1C=CC=C(Br)C1 80.4
ΔH = 156.1 - 167.6 = -11.5 kcal/mol